**Computed bond dissociation enthalpy by substituent (isolated molecules, 298.15 K, from a machine-learned potential, ±0.5 kcal/mol)**

substituent: molecule; product; bond dissociation enthalpy (kcal/mol)
dihydroxyboryl: CS(=O)CCB(O)O; CS(=O)[CH]CB(O)O + [H]; 96.2
ethyl: CCCCS(C)=O; CCC[CH]S(C)=O + [H]; 98.2
cyclopropyl: CS(=O)CCC1CC1; CS(=O)[CH]CC1CC1 + [H]; 98.3
isopropyl: CC(C)CCS(C)=O; CC(C)C[CH]S(C)=O + [H]; 97.5
chloromethyl: CS(=O)CCCCl; CS(=O)[CH]CCCl + [H]; 98.8
methoxymethyl: COCCCS(C)=O; COCC[CH]S(C)=O + [H]; 98.8
carboxymethyl: CS(=O)CCCC(=O)O; CS(=O)[CH]CCC(=O)O + [H]; 99.0
benzyl: CS(=O)CCCc1ccccc1; CS(=O)[CH]CCc1ccccc1 + [H]; 97.4
formyl: CS(=O)CCC=O; CS(=O)[CH]CC=O + [H]; 98.5
4-(trifluoromethyl)phenyl: CS(=O)CCc1ccc(C(F)(F)F)cc1; CS(=O)[CH]Cc1ccc(C(F)(F)F)cc1 + [H]; 98.2
hydroxy: CS(=O)CCO; CS(=O)[CH]CO + [H]; 99.1
cyclobutyl: CS(=O)CCC1CCC1; CS(=O)[CH]CC1CCC1 + [H]; 98.0

phenyl: OCN1CCC(c2ccccc2)CC1; OCN1CC[C](c2ccccc2)CC1 + [H]; 88.7
hydroxy: OCN1CCC(O)CC1; OCN1CC[C](O)CC1 + [H]; 94.3
H: OCN1CCCCC1; OCN1CC[CH]CC1 + [H]; 99.2
cyano: N#CC1CCN(CO)CC1; N#C[C]1CCN(CO)CC1 + [H]; 90.7
acetyl: CC(=O)C1CCN(CO)CC1; CC(=O)[C]1CCN(CO)CC1 + [H]; 89.0
cyclopropyl: OCN1CCC(C2CC2)CC1; OCN1CC[C](C2CC2)CC1 + [H]; 97.8
tert-butyl: CC(C)(C)C1CCN(CO)CC1; CC(C)(C)[C]1CCN(CO)CC1 + [H]; 97.6
acetamido: CC(=O)NC1CCN(CO)CC1; CC(=O)N[C]1CCN(CO)CC1 + [H]; 95.6
methoxy: COC1CCN(CO)CC1; CO[C]1CCN(CO)CC1 + [H]; 95.1
trifluoromethyl: OCN1CCC(C(F)(F)F)CC1; OCN1CC[C](C(F)(F)F)CC1 + [H]; 99.8
bromo: OCN1CCC(Br)CC1; OCN1CC[C](Br)CC1 + [H]; 97.6
methoxycarbonyl: COC(=O)C1CCN(CO)CC1; COC(=O)[C]1CCN(CO)CC1 + [H]; 91.2